# Geometry and vibrations (computed, isolated molecules, Å, at the energy minimum)

## C#Cc1ccc2ccc(CN)cc2n1, C12H10N2

Vibrational wavenumbers, cm⁻¹: 44, 88, 98, 120, 194, 215, 235, 298, 335, 385, 392, 416, 438, 480, 527, 545, 631, 640, 646, 660, 677, 695, 761, 787, 800, 815, 849, 866, 917, 964, 968, 984, 994, 1001, 1072, 1137, 1160, 1174, 1202, 1221, 1230, 1276, 1308, 1332, 1363, 1411, 1425, 1458, 1482, 1514, 1546, 1597, 1641, 1659, 1676, 2168, 3004, 3060, 3176, 3183, 3189, 3204, 3215, 3462, 3504, 3593
Zero-point energy: 497.1 kJ/mol
Entropy at 298.15 K (vibrations below 60 cm^-1 counted as 60): 446.7 J/(mol K)
Rotational constants (GHz): 1.863, 0.371, 0.315

24
C#Cc1ccc2ccc(CN)cc2n1
H 0.624 3.783 -0.765
C 0.717 0.834 0.375
N 1.170 -1.490 0.607
C 0.378 -0.512 0.090
C 1.689 -3.772 0.883
H 2.969 -5.446 1.721
C -0.038 1.869 -0.113
N -0.824 4.031 0.692
C 2.364 -4.669 1.324
C -0.262 -3.117 -0.461
H -1.779 2.416 -1.262
H 1.204 3.314 0.829
H -1.922 -2.382 -1.588
H -1.076 3.674 1.605
C 0.330 3.300 0.170
C -0.758 -0.784 -0.710
C 0.852 -2.742 0.335
H -0.596 5.009 0.810
H -0.454 -4.164 -0.641
C -1.062 -2.136 -0.978
C -1.531 0.298 -1.199
H 1.590 1.012 0.988
C -1.182 1.588 -0.905
H -2.401 0.087 -1.807

## CC(=O)Oc1cccnc1-c1ccccc1, C13H11NO2

Vibrational wavenumbers, cm⁻¹: 40, 53, 66, 88, 101, 109, 133, 220, 278, 292, 338, 368, 411, 442, 494, 531, 563, 573, 598, 620, 628, 681, 708, 738, 756, 802, 807, 859, 862, 921, 940, 959, 992, 993, 1007, 1017, 1027, 1039, 1063, 1069, 1082, 1101, 1123, 1173, 1200, 1208, 1237, 1264, 1278, 1316, 1331, 1357, 1407, 1467, 1479, 1480, 1487, 1494, 1538, 1610, 1631, 1640, 1654, 1830, 3062, 3139, 3179, 3179, 3183, 3188, 3198, 3202, 3204, 3212, 3217
Zero-point energy: 553.5 kJ/mol
Entropy at 298.15 K (vibrations below 60 cm^-1 counted as 60): 488.4 J/(mol K)
Rotational constants (GHz): 0.770, 0.500, 0.351

27
CC(=O)Oc1cccnc1-c1ccccc1
C 0.362 -1.134 0.381
H -0.972 0.960 1.528
C 1.613 -3.035 0.714
C -0.948 -0.557 0.005
C -1.658 -1.130 -1.051
H -3.173 1.856 0.871
N 0.454 -2.469 0.378
H -3.429 -1.063 -2.252
H 0.064 3.240 -0.043
C 2.745 -2.315 1.068
C 2.673 -0.930 1.045
H -1.229 -1.975 -1.569
C -3.439 0.463 -0.741
C -2.745 1.028 0.322
C -2.893 -0.618 -1.426
H 3.523 -0.306 1.280
H 3.658 -2.824 1.339
O 1.443 1.016 -1.572
C -1.502 0.525 0.692
H 1.192 3.576 -1.375
H 1.631 -4.117 0.700
C 1.473 -0.344 0.696
C 1.079 3.096 -0.410
O 1.392 1.042 0.686
C 1.327 1.629 -0.552
H 1.763 3.527 0.317
H -4.402 0.860 -1.032

## CC(=O)CNC(=O)CC#N, C6H8N2O2

Vibrational wavenumbers, cm⁻¹: 31, 48, 65, 79, 92, 159, 187, 276, 313, 345, 437, 460, 506, 528, 603, 651, 669, 835, 863, 944, 953, 977, 1020, 1091, 1164, 1210, 1234, 1255, 1272, 1313, 1385, 1409, 1454, 1473, 1487, 1492, 1558, 1746, 1785, 2300, 3036, 3049, 3068, 3085, 3121, 3133, 3169, 3573
Zero-point energy: 364.3 kJ/mol
Entropy at 298.15 K (vibrations below 60 cm^-1 counted as 60): 442.4 J/(mol K)
Rotational constants (GHz): 2.132, 0.774, 0.574

18
CC(=O)CNC(=O)CC#N
H -2.496 2.380 -1.243
C -1.510 0.549 -0.813
C 1.381 -0.835 1.001
H 1.057 -2.315 2.525
C -0.496 2.630 -1.810
H -0.709 -0.808 1.434
C -1.685 1.797 -1.676
O -2.455 -0.202 -0.654
N -0.299 0.343 -0.269
H 1.928 -2.882 1.107
N 0.474 3.255 -1.885
C 1.811 -2.039 1.790
O 2.133 0.070 0.718
H 0.477 0.975 -0.403
H -2.014 1.466 -2.660
H -0.295 -1.733 0.011
C -0.063 -0.812 0.552
H 2.761 -1.839 2.275

## C#CCC[C@@H](O)[C@@H](O)C(=O)OC, C8H12O4

Vibrational wavenumbers, cm⁻¹: 31, 49, 76, 89, 113, 148, 181, 191, 203, 255, 290, 333, 342, 372, 405, 444, 458, 481, 564, 629, 640, 652, 718, 788, 806, 855, 930, 966, 978, 1027, 1050, 1097, 1126, 1161, 1186, 1198, 1220, 1236, 1257, 1298, 1313, 1336, 1355, 1376, 1420, 1435, 1448, 1483, 1484, 1487, 1498, 1507, 1785, 2172, 3039, 3058, 3060, 3070, 3084, 3097, 3104, 3155, 3189, 3463, 3741, 3784
Zero-point energy: 513.1 kJ/mol
Entropy at 298.15 K (vibrations below 60 cm^-1 counted as 60): 481.9 J/(mol K)
Rotational constants (GHz): 1.113, 0.692, 0.498

24
C#CCC[C@@H](O)[C@@H](O)C(=O)OC
H -2.060 0.137 2.166
H 0.866 0.676 0.655
H 0.021 -1.160 -0.849
H 2.305 -1.999 0.897
H 3.025 -0.448 1.303
H 0.703 -0.422 2.024
H -2.285 2.984 -1.355
H -0.610 -2.519 1.508
H -1.099 2.525 -2.611
C 2.969 -0.570 -1.893
C -1.324 2.518 -1.552
C -0.188 -1.155 0.221
C 2.679 -0.745 -0.735
H -0.550 3.033 -0.989
H 3.241 -0.427 -2.909
O -0.208 -2.508 0.632
C 2.290 -0.935 0.662
C 0.897 -0.375 0.951
C -1.626 0.906 0.103
H -2.285 -1.098 -0.204
O -1.967 -0.747 1.788
O -1.361 1.131 -1.179
O -1.850 1.764 0.923
C -1.585 -0.565 0.444

## CC(=N)C(F)(F)F, C3H4F3N

Vibrational wavenumbers, cm⁻¹: 52, 149, 240, 244, 379, 431, 494, 576, 613, 618, 782, 944, 994, 1092, 1094, 1197, 1230, 1268, 1392, 1438, 1489, 1489, 1726, 3056, 3126, 3171, 3470
Zero-point energy: 195.9 kJ/mol
Entropy at 298.15 K (vibrations below 60 cm^-1 counted as 60): 346.0 J/(mol K)
Rotational constants (GHz): 3.637, 2.483, 2.012

11
CC(=N)C(F)(F)F
H -0.819 -1.338 -1.603
H -0.654 0.981 1.544
C -0.607 1.198 0.478
H -1.544 1.634 0.150
F 1.088 -1.899 -0.666
F 1.993 -0.015 -0.145
F 0.927 -1.148 1.347
C -0.358 -0.054 -0.297
N -1.157 -0.472 -1.187
H 0.204 1.908 0.323
C 0.925 -0.793 0.058

## C/C(=N/O)[C@@H]1CO1, C4H7NO2

Vibrational wavenumbers, cm⁻¹: 65, 179, 229, 247, 296, 303, 406, 481, 599, 617, 748, 871, 919, 948, 994, 1046, 1071, 1104, 1160, 1177, 1273, 1302, 1387, 1416, 1435, 1483, 1484, 1530, 1714, 3051, 3114, 3119, 3158, 3190, 3212, 3855
Zero-point energy: 294.2 kJ/mol
Entropy at 298.15 K (vibrations below 60 cm^-1 counted as 60): 351.9 J/(mol K)
Rotational constants (GHz): 4.299, 2.157, 1.591

14
C/C(=N/O)[C@@H]1CO1
C 0.239 -0.466 -0.395
O 0.205 1.885 0.341
H 1.303 -2.907 0.924
H -0.394 -0.865 -2.377
H -1.300 0.434 -1.574
O 1.061 -1.983 1.004
H 0.327 0.747 -2.144
N 0.571 -1.697 -0.287
H -0.782 1.629 2.205
H -1.734 1.112 0.718
C 0.390 0.514 0.708
C -0.315 -0.015 -1.705
H 1.199 0.334 1.400
C -0.770 1.278 1.182